Bond lengths and angles, calculated (gas phase, atoms numbered as in the SMILES, hydrogens last)

**O=C(NCF)c1ccccc1**

bond	length (Å)
O1=C2	1.214
C2-N3	1.374
N3-C4	1.413
C4-F5	1.390
C2-C6	1.494
C6:C7	1.394
C7:C8	1.391
C8:C9	1.390
C9:C10	1.392
C10:C11	1.387
C11:C6	1.394

angle	value (degrees)
O1-C2-N3	122.2
O1-C2-C6	122.1
N3-C2-C6	115.7
C2-N3-C4	121.6
N3-C4-F5	111.0
C2-C6-C7	123.0
C2-C6-C11	117.3
C7-C6-C11	119.7
C6-C7-C8	120.1
C7-C8-C9	120.0
C8-C9-C10	120.0
C9-C10-C11	120.1
C10-C11-C6	120.2

**C=C[C@H]1[C@H](C)[C@H](S)C[C@H](C)[C@@]1(O)N(C=O)C(=O)Nc1ccccc1**

bond	length (Å)
C1=C2	1.335
C2-C3	1.507
C3-C4	1.545
C4-C5	1.528
C4-C6	1.536
C6-S7	1.818
C6-C8	1.520
C8-C9	1.530
C9-C10	1.525
C9-C11	1.535
C11-O12	1.398
C11-N13	1.510
N13-C14	1.372
C14=O15	1.219
N13-C16	1.432
C16=O17	1.211
C16-N18	1.355
N18-C19	1.408
C19:C20	1.397
C20:C21	1.386
C21:C22	1.391
C22:C23	1.389
C23:C24	1.392
C11-C3	1.558
C24:C19	1.394

angle	value (degrees)
C1-C2-C3	128.2
C2-C3-C4	114.3
C2-C3-C11	112.1
C4-C3-C11	112.6
C3-C4-C5	112.1
C3-C4-C6	110.8
C5-C4-C6	113.1
C4-C6-S7	113.7
C4-C6-C8	112.2
S7-C6-C8	112.5
C6-C8-C9	110.9
C8-C9-C10	110.2
C8-C9-C11	108.6
C10-C9-C11	112.8

**C=C[C@H]1[C@H](C)[C@@H](S)C[C@H](C)[C@]1(O)N(C=O)C(=O)Nc1ccccc1**

bond	length (Å)
C1=C2	1.333
C2-C3	1.512
C3-C4	1.553
C4-C5	1.524
C4-C6	1.534
C6-S7	1.821
C6-C8	1.523
C8-C9	1.528
C9-C10	1.526
C9-C11	1.542
C11-O12	1.398
C11-N13	1.514
N13-C14	1.374
C14=O15	1.219
N13-C16	1.428
C16=O17	1.226
C16-N18	1.344
N18-C19	1.409
C19:C20	1.394
C20:C21	1.392
C21:C22	1.388
C22:C23	1.392
C23:C24	1.386
C11-C3	1.540
C24:C19	1.398

angle	value (degrees)
C1-C2-C3	127.8
C2-C3-C4	110.7
C2-C3-C11	115.5
C4-C3-C11	110.0
C3-C4-C5	109.8
C3-C4-C6	110.0
C5-C4-C6	111.3
C4-C6-S7	113.2
C4-C6-C8	112.3
S7-C6-C8	109.8
C6-C8-C9	113.0
C8-C9-C10	112.2
C8-C9-C11	108.8
C10-C9-C11	114.1

**CN(C)c1cccc(CCC(N)=O)c1**

bond	length (Å)
C1-N2	1.449
N2-C3	1.448
N2-C4	1.391
C4:C5	1.405
C5:C6	1.388
C6:C7	1.389
C7:C8	1.393
C8-C9	1.505
C9-C10	1.533
C10-C11	1.515
C11-N12	1.360
C11=O13	1.217
C8:C14	1.392
C14:C4	1.404

angle	value (degrees)
C1-N2-C3	115.2
C1-N2-C4	117.5
C3-N2-C4	117.5
N2-C4-C5	121.3
N2-C4-C14	120.9
C5-C4-C14	117.8
C4-C5-C6	120.4
C5-C6-C7	121.2
C6-C7-C8	119.3
C7-C8-C9	120.7
C7-C8-C14	119.7
C9-C8-C14	119.5
C8-C9-C10	111.5
C9-C10-C11	110.5

**CC(=O)c1nn[nH]n1**

bond	length (Å)
C1-C2	1.500
C2=O3	1.208
C2-C4	1.492
C4:N5	1.356
N5:N6	1.305
N6:N7	1.323
N7:N8	1.315
N8:C4	1.329

angle	value (degrees)
C1-C2-O3	124.0
C1-C2-C4	115.8
O3-C2-C4	120.2
C2-C4-N5	123.5
C2-C4-N8	124.2
N5-C4-N8	112.3
C4-N5-N6	106.4
N5-N6-N7	105.2
N6-N7-N8	115.4
N7-N8-C4	100.7

**CC(C)(C)[C@H](O)Cc1ccc([N+](=O)[O-])cc1**

bond	length (Å)
C1-C2	1.529
C2-C3	1.528
C2-C4	1.527
C2-C5	1.536
C5-O6	1.422
C5-C7	1.534
C7-C8	1.502
C8:C9	1.397
C9:C10	1.390
C10:C11	1.385
C11-N12	1.468
N12=O13	1.222
N12-O14	1.222
C11:C15	1.387
C15:C16	1.387
C16:C8	1.398

angle	value (degrees)
C1-C2-C3	108.6
C1-C2-C4	109.2
C1-C2-C5	108.0
C3-C2-C4	109.9
C3-C2-C5	109.7
C4-C2-C5	111.3
C2-C5-O6	107.4
C2-C5-C7	114.7
O6-C5-C7	110.0
C5-C7-C8	110.9
C7-C8-C9	120.9
C7-C8-C16	120.4
C9-C8-C16	118.7
C8-C9-C10	121.1